**Proton affinities, calculated (isolated molecules, 298.15 K, from a machine-learned potential, ±0.5 kcal/mol)**

Fc1csc(Br)n1:

ion formed	atom	proton affinity (kcal/mol)
Fc1csc(Br)[nH+]1	N	202.7

Fc1csc(C(F)(F)F)n1:

ion formed	atom	proton affinity (kcal/mol)
Fc1csc(C(F)(F)F)[nH+]1	N	196.6